# Geometry, calculated (isolated molecules, Å, at the energy minimum)

24
C11H10N2S
C -3.3860 0.7101 2.6360
H 0.7559 1.9925 0.9017
N 1.2301 -1.1361 -1.5704
C 2.2815 -1.3050 -2.3621
C -0.0450 1.2685 0.9111
C -2.0851 -0.6088 0.9278
H 1.1713 -3.2095 -2.9346
H -2.8766 -1.3472 0.9335
H -4.1574 1.2734 2.1091
C -0.9886 -0.7883 0.0968
N 2.1703 0.8997 -0.7690
H 3.9887 1.4626 -1.5481
C 1.2163 -0.0354 -0.8015
C 3.2157 0.7052 -1.5749
C 3.3341 -0.3909 -2.4077
H -1.2003 2.3078 2.3817
C -2.1838 0.5068 1.7593
S 2.3379 -2.7323 -3.3810
C -1.1463 1.4392 1.7379
H 4.1877 -0.5309 -3.0527
H -3.8188 -0.2431 2.9347
H -3.1264 1.2664 3.5350
C 0.0439 0.1506 0.0798
H -0.9193 -1.6552 -0.5423

Structure: Cc1ccc(-c2nccc(S)n2)cc1

17
C5H7BN2O2
C -2.4518 -1.3429 0.3682
H -2.8583 -1.0512 1.3372
H -0.8610 2.2569 -0.9648
C 1.1525 -1.6415 0.7314
C -0.9937 -1.0148 0.3202
N -0.6465 0.1927 -0.1312
O 2.2828 2.3473 -0.7849
H 1.8345 -2.4053 1.0834
B 0.9907 1.9403 -0.7086
H -2.9880 -0.7961 -0.4019
H 2.6683 -0.1735 0.2606
O -0.0325 2.7345 -1.0989
C 0.6660 0.4996 -0.1538
C 1.6163 -0.4143 0.2806
N -0.1423 -1.9536 0.7552
H -2.5991 -2.4121 0.2499
H 2.3621 3.2341 -1.1424

Structure: Cc1nccc(B(O)O)n1